## Reaction thermochemistry (computed, gas phase, 298.15 K, ±0.4 to 0.9 kcal/mol)

| reaction | heat of reaction (kcal/mol) | Gibbs energy of reaction (kcal/mol) |
| --- | --- | --- |
| FC(F)(F)OC1CN1C1CC1 + [H][H] -> CCCN1CC1OC(F)(F)F | -36.8 | -28.7 |
| FC(F)(F)OC1CN1C1CC1 + ClCl -> FC(F)(F)OC1(Cl)CN1C1CC1 + Cl | -26.2 | -25.4 |
| FC(F)(F)OC1CN1C1CC1 + [H][H] -> CC(C)N1CC1OC(F)(F)F | -40.4 | -32.3 |
| FC(F)(F)OC1CN1C1CC1 + ClCl -> FC(F)(F)OC1C(Cl)N1C1CC1 + Cl | -26.8 | -26.5 |
| FC(F)(F)ON1CC1 + ClCl -> FC(F)(F)ON1CC1Cl + Cl | -27.0 | -26.5 |
| FC(F)(F)c1ccc(N2CC2)cc1 + O[N+](=O)[O-] -> O=[N+]([O-])c1cc(N2CC2)ccc1C(F)(F)F + O | -22.5 | -20.8 |
| FC(F)(F)c1ccc(N2CC2)cc1 + ClCl -> FC(F)(F)c1ccc(N2CC2)c(Cl)c1 + Cl | -28.0 | -27.1 |
| FC(F)(F)c1ccc(N2CC2)cc1 + O[N+](=O)[O-] -> O=[N+]([O-])c1cc(C(F)(F)F)ccc1N1CC1 + O | -24.4 | -22.6 |
| FC(F)(F)c1ccc(N2CC2)cc1 + ClCl -> FC(F)(F)c1ccc(N2CC2)cc1Cl + Cl | -26.3 | -25.6 |
| FC(F)N1CC1c1ccccc1 + ClCl -> FC(F)N1CC1c1cccc(Cl)c1 + Cl | -29.5 | -28.9 |
| FC(F)N1CC1c1ccccc1 + ClCl -> FC(F)N1C(Cl)C1c1ccccc1 + Cl | -28.0 | -27.5 |
| FC(F)N1CC1c1ccccc1 + O[N+](=O)[O-] -> O=[N+]([O-])c1ccccc1C1CN1C(F)F + O | -28.0 | -26.1 |
| FC(F)N1CC1c1ccccc1 + O[N+](=O)[O-] -> O=[N+]([O-])c1cccc(C2CN2C(F)F)c1 + O | -30.4 | -28.8 |
| FCC1CN1Br + ClCl -> FC(Cl)C1CN1Br + Cl | -30.6 | -29.9 |
| FCC1CN1Br + ClCl -> FCC1(Cl)CN1Br + Cl | -26.4 | -25.3 |
| FCC1CN1Br + C -> CC1CN1Br + CF | 3.4 | 2.4 |
| FCN1CC1 + ClCl -> FCN1CC1Cl + Cl | -29.1 | -28.8 |
| FCN1CC1 + ClCl -> FC(Cl)N1CC1 + Cl | -30.3 | -29.8 |
| FN1CC1 + ClCl -> FN1CC1Cl + Cl | -26.8 | -26.5 |
| Fc1ccc(N2CC2S)cc1 + ClCl -> Fc1ccc(N2C(S)C2Cl)cc1 + Cl | -29.1 | -29.0 |
| Fc1ccc(N2CC2S)cc1 + ClCl -> Fc1ccc(N2CC2S)cc1Cl + Cl | -26.5 | -26.2 |
| Fc1ccc(N2CC2S)cc1 + ClCl -> Fc1ccc(N2CC2(S)Cl)cc1 + Cl | -27.8 | -27.3 |
| Fc1ccc(N2CC2S)cc1 + ClCl -> Fc1ccc(N2CC2S)c(Cl)c1 + Cl | -29.3 | -28.3 |
| N#CC1CN1CF + ClCl -> N#CC1(Cl)CN1CF + Cl | -22.7 | -22.2 |
| N#CC1CN1CF + ClCl -> N#CC1C(Cl)N1CF + Cl | -25.5 | -25.2 |
| N#CC1CN1CF + O -> NC(=O)C1CN1CF | -22.3 | -11.0 |
| N#CC1CN1CF + C -> C#N + CC1CN1CF | 4.9 | 4.5 |
| N#CC1CN1c1ccccc1 + O -> NC(=O)C1CN1c1ccccc1 | -23.5 | -12.2 |
| N#CC1CN1c1ccccc1 + ClCl -> N#CC1(Cl)CN1c1ccccc1 + Cl | -25.3 | -24.7 |
| N#CC1CN1c1ccccc1 + C -> C#N + CC1CN1c1ccccc1 | 4.3 | 3.6 |
| N#CC1CN1c1ccccc1 + ClCl -> N#CC1CN1c1ccccc1Cl + Cl | -29.1 | -28.4 |
| N#CCC1CN1C#N + C -> CC#N + CC1CN1C#N | -1.7 | -2.7 |
| N#CCC1CN1C#N + C -> C#N + CCC1CN1C#N | 6.0 | 5.7 |
| N#CCC1CN1C#N + O -> N#CCC1CN1C(N)=O | -32.1 | -20.8 |
| N#CCC1CN1C#N + ClCl -> N#CCC1(Cl)CN1C#N + Cl | -25.8 | -25.0 |
| N#CCC1CN1Cc1ccccc1 + C -> C#N + CCC1CN1Cc1ccccc1 | 8.6 | 8.3 |
| N#CCC1CN1Cc1ccccc1 + O[N+](=O)[O-] -> N#CCC1CN1Cc1ccc([N+](=O)[O-])cc1 + O | -30.2 | -28.7 |
| N#CCC1CN1Cc1ccccc1 + ClCl -> N#CCC1(Cl)CN1Cc1ccccc1 + Cl | -28.2 | -27.3 |
| N#CCC1CN1Cc1ccccc1 + ClCl -> N#CCC1CN1Cc1ccc(Cl)cc1 + Cl | -29.2 | -28.6 |